Computed positions (Å), relaxed molecules. Atoms in the order of the SMILES, hydrogens last

**CN(CCl)[N+](=O)[O-]**

Bonds of each atom but hydrogen, with their lengths:
C1: N2 1.457, H8 1.083, H9 1.089, H10 1.087
N2: C1 1.457, C3 1.422, N5 1.402
C3: N2 1.422, Cl4 1.804, H11 1.080, H12 1.083
Cl4: C3 1.804
N5: N2 1.402, O6 1.217, O7 1.216
O6: N5 1.217
O7: N5 1.216

Double bond: N5=O6

C1: at (-1.228, 0.014, 0.611)
N2: at (0.189, 0.180, 0.317)
C3: at (0.551, 0.834, -0.893)
Cl4: at (0.010, -0.055, -2.367)
N5: at (0.970, -0.942, 0.626)
O6: at (2.093, -0.982, 0.160)
O7: at (0.467, -1.756, 1.376)
H8: at (-1.362, -0.162, 1.671)
H9: at (-1.663, -0.807, 0.043)
H10: at (-1.713, 0.946, 0.332)
H11: at (1.625, 0.928, -0.960)
H12: at (0.060, 1.799, -0.917)

**[N-]=[N+]=N/C=C/CCl**

Bonds of each atom but hydrogen, with their lengths:
N1: N2 1.133
N2: N1 1.133, N3 1.237
N3: N2 1.237, C4 1.409
C4: N3 1.409, C5 1.333, H8 1.085
C5: C4 1.333, C6 1.481, H9 1.082
C6: C5 1.481, Cl7 1.799, H10 1.086, H11 1.086
Cl7: C6 1.799

Double bonds: N1=N2, N2=N3, C4=C5

N1: at (-2.793, -2.451, 1.216)
N2: at (-1.781, -1.958, 1.086)
N3: at (-0.624, -1.521, 1.045)
C4: at (-0.421, -0.437, 0.168)
C5: at (0.783, 0.124, 0.053)
C6: at (1.030, 1.257, -0.869)
Cl7: at (1.443, 2.751, 0.044)
H8: at (-1.274, -0.086, -0.403)
H9: at (1.607, -0.241, 0.652)
H10: at (0.154, 1.489, -1.468)
H11: at (1.877, 1.073, -1.523)

**C=CCCOC(=O)/C=C\[S@@](C)=O**

Bonds of each atom but hydrogen, with their lengths:
C1: C2 1.330, H13 1.084, H14 1.080
C2: C1 1.330, C3 1.497, H15 1.086
C3: C2 1.497, C4 1.520, H16 1.093, H17 1.089
C4: C3 1.520, O5 1.439, H18 1.088, H19 1.087
O5: C4 1.439, C6 1.335
C6: O5 1.335, O7 1.211, C8 1.475
O7: C6 1.211
C8: C6 1.475, C9 1.335, H20 1.080
C9: C8 1.335, S10 1.792, H21 1.085
S10: C9 1.792, C11 1.804, O12 1.482
C11: S10 1.804, H22 1.086, H23 1.086, H24 1.088
O12: S10 1.482

Double bonds: C1=C2, C6=O7, C8=C9, S10=O12

C1: at (1.497, 3.143, 0.484)
C2: at (0.428, 3.022, 1.266)
C3: at (0.089, 1.783, 2.034)
C4: at (-1.254, 1.197, 1.630)
O5: at (-1.298, 0.888, 0.225)
C6: at (-0.679, -0.238, -0.139)
O7: at (-0.135, -1.001, 0.628)
C8: at (-0.752, -0.440, -1.598)
C9: at (-0.043, -1.389, -2.213)
S10: at (1.193, -2.469, -1.494)
C11: at (0.032, -3.724, -0.919)
O12: at (1.893, -3.051, -2.663)
H13: at (2.200, 2.327, 0.366)
H14: at (1.701, 4.056, -0.055)
H15: at (-0.260, 3.857, 1.361)
H16: at (0.026, 2.008, 3.102)
H17: at (0.867, 1.032, 1.905)
H18: at (-1.468, 0.294, 2.198)
H19: at (-2.054, 1.919, 1.769)
H20: at (-1.398, 0.219, -2.160)
H21: at (-0.081, -1.529, -3.288)
H22: at (-0.605, -3.295, -0.151)
H23: at (-0.535, -4.079, -1.775)
H24: at (0.640, -4.529, -0.511)

**CN(C)/C=N/Cc1ccc(N)cc1**

Bonds of each atom but hydrogen, with their lengths:
C1: N2 1.446, H14 1.089, H15 1.086, H16 1.094
N2: C1 1.446, C3 1.445, C4 1.366
C3: N2 1.445, H17 1.087, H18 1.097, H19 1.089
C4: N2 1.366, N5 1.275, H20 1.094
N5: C4 1.275, C6 1.447
C6: N5 1.447, C7 1.510, H21 1.093, H22 1.100
C7: C6 1.510, C8 1.394, C13 1.391
C8: C7 1.394, C9 1.387, H23 1.084
C9: C8 1.387, C10 1.395, H24 1.084
C10: C9 1.395, N11 1.402, C12 1.394
N11: C10 1.402, H25 1.007, H26 1.008
C12: C10 1.394, C13 1.390, H27 1.083
C13: C7 1.391, C12 1.390, H28 1.081

Double bond: C4=N5
Aromatic bonds: C7:C8, C7:C13, C8:C9, C9:C10, C10:C12, C12:C13

C1: at (-1.838, -2.830, 1.497)
N2: at (-1.184, -1.955, 2.445)
C3: at (-2.000, -1.482, 3.540)
C4: at (-0.189, -1.141, 1.982)
N5: at (0.298, -1.224, 0.807)
C6: at (1.428, -0.364, 0.527)
C7: at (1.198, 0.532, -0.667)
C8: at (2.280, 1.157, -1.285)
C9: at (2.101, 2.016, -2.359)
C10: at (0.822, 2.268, -2.856)
N11: at (0.629, 3.175, -3.907)
C12: at (-0.264, 1.642, -2.245)
C13: at (-0.075, 0.787, -1.165)
H14: at (-2.362, -3.612, 2.044)
H15: at (-1.089, -3.270, 0.846)
H16: at (-2.556, -2.288, 0.874)
H17: at (-1.406, -0.842, 4.188)
H18: at (-2.870, -0.913, 3.191)
H19: at (-2.356, -2.328, 4.126)
H20: at (0.181, -0.432, 2.729)
H21: at (2.299, -0.992, 0.324)
H22: at (1.685, 0.259, 1.397)
H23: at (3.284, 0.968, -0.923)
H24: at (2.957, 2.494, -2.821)
H25: at (-0.209, 3.003, -4.438)
H26: at (1.425, 3.253, -4.521)
H27: at (-1.264, 1.826, -2.619)
H28: at (-0.925, 0.297, -0.712)

**CO/C(CCC#N)=N\Cc1ccc([N+](=O)[O-])cc1**

Bonds of each atom but hydrogen, with their lengths:
C1: O2 1.425, H19 1.088, H20 1.089, H21 1.084
O2: C1 1.425, C3 1.356
C3: O2 1.356, C4 1.502, N8 1.266
C4: C3 1.502, C5 1.525, H22 1.090, H23 1.091
C5: C4 1.525, C6 1.463, H24 1.089, H25 1.088
C6: C5 1.463, N7 1.156
N7: C6 1.156
N8: C3 1.266, C9 1.451
C9: N8 1.451, C10 1.507, H26 1.094, H27 1.095
C10: C9 1.507, C11 1.397, C18 1.392
C11: C10 1.397, C12 1.386, H28 1.083
C12: C11 1.386, C13 1.388, H29 1.077
C13: C12 1.388, N14 1.466, C17 1.384
N14: C13 1.466, O15 1.222, O16 1.224
O15: N14 1.222
O16: N14 1.224
C17: C13 1.384, C18 1.390, H30 1.079
C18: C10 1.392, C17 1.390, H31 1.079

Double bonds: C3=N8, N14=O15
Triple bond: C6#N7
Aromatic bonds: C10:C11, C10:C18, C11:C12, C12:C13, C13:C17, C17:C18

C1: at (-3.710, 1.021, -1.974)
O2: at (-2.691, 0.688, -1.035)
C3: at (-1.421, 0.485, -1.465)
C4: at (-1.125, 0.650, -2.928)
C5: at (0.340, 0.360, -3.237)
C6: at (0.610, 0.545, -4.663)
N7: at (0.792, 0.702, -5.794)
N8: at (-0.506, 0.170, -0.649)
C9: at (-0.879, 0.043, 0.747)
C10: at (0.300, -0.297, 1.622)
C11: at (0.129, -0.296, 3.008)
C12: at (1.176, -0.615, 3.859)
C13: at (2.405, -0.934, 3.298)
N14: at (3.523, -1.266, 4.186)
O15: at (4.606, -1.505, 3.672)
O16: at (3.306, -1.285, 5.390)
C17: at (2.609, -0.943, 1.929)
C18: at (1.546, -0.623, 1.093)
H19: at (-3.860, 0.221, -2.696)
H20: at (-3.485, 1.951, -2.494)
H21: at (-4.613, 1.148, -1.388)
H22: at (-1.764, -0.011, -3.514)
H23: at (-1.371, 1.667, -3.238)
H24: at (0.591, -0.661, -2.954)
H25: at (0.986, 1.017, -2.659)
H26: at (-1.643, -0.732, 0.863)
H27: at (-1.337, 0.970, 1.106)
H28: at (-0.836, -0.040, 3.428)
H29: at (1.060, -0.617, 4.930)
H30: at (3.582, -1.196, 1.537)
H31: at (1.677, -0.617, 0.022)

**CC(=O)/C=C/CC=O**

Bonds of each atom but hydrogen, with their lengths:
C1: C2 1.508, H9 1.085, H10 1.090, H11 1.089
C2: C1 1.508, O3 1.216, C4 1.480
O3: C2 1.216
C4: C2 1.480, C5 1.336, H12 1.083
C5: C4 1.336, C6 1.492, H13 1.082
C6: C5 1.492, C7 1.509, H14 1.092, H15 1.095
C7: C6 1.509, O8 1.205, H16 1.104
O8: C7 1.205

Double bonds: C2=O3, C4=C5, C7=O8

C1: at (-1.040, 1.983, 1.230)
C2: at (-0.192, 2.073, -0.014)
O3: at (0.146, 3.147, -0.473)
C4: at (0.238, 0.826, -0.685)
C5: at (-0.075, -0.403, -0.264)
C6: at (0.374, -1.649, -0.950)
C7: at (1.016, -2.644, -0.015)
O8: at (1.100, -2.497, 1.178)
H9: at (-1.221, 2.986, 1.602)
H10: at (-1.991, 1.500, 1.007)
H11: at (-0.540, 1.390, 1.995)
H12: at (0.848, 0.979, -1.567)
H13: at (-0.672, -0.536, 0.629)
H14: at (1.073, -1.433, -1.761)
H15: at (-0.473, -2.167, -1.413)
H16: at (1.410, -3.555, -0.499)